# Geometry (calculated, isolated molecules, Å, at the energy minimum)

33
C15H17N
H -3.1510 -0.4279 0.6817
C 0.2735 -3.8254 1.8546
C 0.1045 0.1022 -0.0469
H -0.6630 -5.7577 1.8097
H 2.1438 4.1062 -0.2442
H 2.7380 1.1040 0.0923
H -3.1978 1.9456 -0.0185
H 1.7084 3.4412 -2.6166
N -1.1876 2.0798 -0.4029
C 1.3294 3.4606 0.0877
H -2.7894 -2.5994 -0.1456
C -1.8417 -4.2717 0.8025
C -1.0250 -0.6131 0.3552
C -0.0082 1.4396 -0.4190
C -1.9366 -2.9376 0.4271
C -2.2423 0.0618 0.3618
C 1.1772 2.2783 -0.8734
H 1.1312 -4.1638 2.4185
C 0.8872 2.8061 -2.2813
C -0.7364 -4.7199 1.5175
H 1.0601 -0.3976 -0.0877
C -2.2647 1.3957 -0.0222
H -0.0330 3.3859 -2.2866
C 0.1802 -2.4922 1.4757
H 2.4223 0.6395 -1.5874
H 3.2889 2.1308 -1.2279
C 2.4778 1.4821 -0.8972
H 0.4103 4.0418 0.1209
C -0.9258 -2.0316 0.7571
H 1.5561 3.1140 1.0969
H 0.7804 1.9826 -2.9888
H -2.6272 -4.9624 0.5305
H 0.9601 -1.7975 1.7567
SMILES: CC(C)(C)c1cc(-c2ccccc2)ccn1

23
C9H12BrN
H -1.3277 2.1360 0.1237
H -0.0936 1.2878 2.1623
H -2.0894 0.9989 -0.9954
H -1.0839 -2.0963 0.8847
C -0.6157 0.3387 2.0626
H -1.5390 0.3808 2.6418
C -0.9398 0.0578 0.5924
H -2.7600 1.2207 0.6255
C 2.0100 -0.9447 -1.6034
H 0.2444 -1.9636 -0.9513
C 0.8090 -1.0461 -0.9178
H -1.9489 -1.5042 -0.5433
C -1.8344 1.1762 0.0504
C 2.2077 1.2739 -0.8186
C 2.7402 0.2291 -1.5666
H -2.5985 -1.2183 1.0681
C 0.3616 0.0606 -0.1951
C -1.6779 -1.2724 0.4873
N 1.0591 1.2054 -0.1503
Br 2.6465 -2.4203 -2.5891
H 2.7393 2.2152 -0.7570
H 3.6775 0.3333 -2.0906
H 0.0138 -0.4486 2.4797
SMILES: CC(C)(C)c1cc(Br)ccn1

24
C9H13NO
H -1.0638 0.9169 2.1686
C 1.2001 0.6382 -0.5286
H -1.7550 -0.9917 -1.6338
C -1.2118 0.1230 0.1509
C -2.0065 -0.9673 -0.5727
H -1.7870 -1.9428 -0.1447
H 3.9365 -1.2901 -0.0536
C 1.9061 -1.7449 0.5273
H 0.8995 1.5883 -0.9474
H -1.3900 -0.8182 2.0920
H -1.2916 1.5036 -1.5329
C -1.5407 1.4759 -0.4713
C 2.9072 -0.9668 -0.0330
H -2.6769 0.3443 1.7245
H -3.0755 -0.7714 -0.4779
H 2.1551 -2.7055 0.9604
C -1.6095 0.1413 1.6295
N 0.6201 -1.3983 0.5817
H -1.0164 2.2900 0.0309
O 3.5019 1.0321 -1.1224
H 3.1034 1.8398 -1.4551
C 0.2685 -0.2161 0.0569
C 2.5362 0.2554 -0.5719
H -2.6102 1.6644 -0.3775
SMILES: CC(C)(C)c1cc(O)ccn1

25
C10H13NO
C 0.8469 -1.5021 1.3900
C -2.3134 0.3099 -0.9396
H 1.7642 -2.0206 1.6716
C -0.3564 1.6992 0.2854
H 0.1742 -2.2289 0.9362
C -1.5664 2.2749 -0.0968
H -1.0636 -1.4026 -0.8372
H 2.4435 1.4111 0.4445
H -1.7511 3.3240 0.0956
H 1.1701 -1.6387 -1.3421
C 1.1737 -0.3581 0.4241
H 0.3814 2.3189 0.7718
C -3.4237 -0.4132 -1.6163
H 3.0698 0.0385 1.3533
H 2.7481 -1.4495 -0.5767
O -3.3846 -1.5873 -1.9027
C 2.1626 0.5868 1.1007
C 1.8262 -0.9295 -0.8394
H 2.0693 -0.1339 -1.5438
H 1.7560 1.0011 2.0236
C -0.1168 0.3487 0.0387
H -4.2985 0.2181 -1.8384
N -2.5445 1.6068 -0.7017
H 0.3756 -1.1224 2.2966
C -1.1428 -0.3513 -0.5973
SMILES: CC(C)(C)c1ccnc(C=O)c1

28
C10H16N2
H 0.1040 1.8768 -3.0400
C -1.6133 0.0869 -1.8985
C 1.0420 -1.2642 1.2330
H 2.8758 -2.3237 1.3864
H -1.0767 -0.8290 -2.1410
H -1.9907 0.5121 -2.8292
H -2.3843 2.1685 -0.2977
H 1.0694 0.5762 -2.3382
H -1.8836 2.7658 -1.8789
H -0.9158 3.1435 -0.4568
H 0.7112 -1.2233 -0.8729
C -0.7099 1.1028 -1.1914
H 0.0758 0.9018 3.4471
H 1.4166 -3.0500 3.1385
H -2.4652 -0.1754 -1.2708
C -1.5199 2.3696 -0.9308
C 0.1989 0.4527 2.4691
C 0.4707 1.4553 -2.1032
H 1.1202 2.1899 -1.6268
H -0.8788 2.0034 1.4725
N 0.8770 -0.6911 2.4335
C 0.5410 -0.7078 0.0633
H 1.7461 -3.0258 0.2445
C 1.8220 -2.5588 1.2263
N 1.4193 -3.5221 2.2422
C -0.3402 1.0766 1.3475
C -0.1722 0.4937 0.0954
H 0.4608 -3.8042 2.0768
SMILES: CC(C)(C)c1ccnc(CN)c1

23
C9H12ClN
H -1.0648 0.7700 2.1241
H 0.6741 2.7933 0.6836
H -2.2743 0.5592 0.8488
H 2.2842 -2.5055 -1.7917
C -0.7596 1.4609 -1.2451
C -0.2623 0.9329 0.1050
N 0.9468 -3.2108 -0.3996
C 1.1523 -0.8837 -0.9607
Cl -0.7383 -4.1358 1.3572
H 1.6552 -0.1391 -1.5606
H 1.3392 1.3763 1.5059
C 1.5103 -2.2119 -1.0954
C -0.4373 -1.5547 0.6693
H -1.2185 -1.3820 1.3913
H 0.0175 1.4094 -2.0065
C 0.9550 1.7474 0.5558
H -1.6362 2.1614 1.2070
H -1.6157 0.8840 -1.5944
H 1.7599 1.7015 -0.1768
C -1.3754 1.1059 1.1345
H -1.0654 2.5029 -1.1450
C 0.1473 -0.5235 -0.0542
C 0.0059 -2.8581 0.4476
SMILES: CC(C)(C)c1ccnc(Cl)c1